**Reaction thermochemistry (calculated, gas phase, 298.15 K, ±0.5 kcal/mol)**

reaction: type, reaction enthalpy (kcal/mol), Gibbs energy of reaction (kcal/mol)
CN1CCCS1 + ClCl ⇌ ClCN1CCCS1 + Cl: chlorination of a saturated carbon, -35.5, -34.5
CN1CCNC1 + ClCl ⇌ ClCN1CCNC1 + Cl: chlorination of a saturated carbon, -34.1, -33.7
CNC(CO)C1CS1 ⇌ C=C(NC)C1CS1 + O: loss of water, 2.0, -8.9